Electron affinities of radicals (calculated, isolated molecules, 298.15 K, from a machine-learned potential, ±0.5 kcal/mol)

radical: anion | electron affinity (kcal/mol)
CN(C)c1cc(S)nc(C[NH])c1: CN(C)c1cc(S)nc(C[NH-])c1 | 23.7
CN(C)c1cc([NH])nc(S)c1: CN(C)c1cc([NH-])nc(S)c1 | 49.2
CN(C)c1cc(N)nc([S])c1: CN(C)c1cc(N)nc([S-])c1 | 54.6
[CH2]S(=O)(=O)c1cc(N(C)C)cc([N+](=O)[O-])n1: [CH2-]S(=O)(=O)c1cc(N(C)C)cc([N+](=O)[O-])n1 | 59.7
CN(C)c1cc([S])nc(CN)c1: CN(C)c1cc([S-])nc(CN)c1 | 59.7
CN(C)c1cc([O])cc(-c2ccccc2)n1: CN(C)c1cc([O-])cc(-c2ccccc2)n1 | 69.0
CN(C)c1cc([O])cc(C(F)(F)F)n1: CN(C)c1cc([O-])cc(C(F)(F)F)n1 | 76.3